## Bond lengths and angles, computed (gas phase, atoms numbered as in the SMILES, hydrogens last)

### CN(C)c1cccc(P(C)C)c1

| bond | length (Å) |
| --- | --- |
| C1-N2 | 1.449 |
| N2-C3 | 1.448 |
| N2-C4 | 1.390 |
| C4:C5 | 1.403 |
| C5:C6 | 1.390 |
| C6:C7 | 1.387 |
| C7:C8 | 1.396 |
| C8-P9 | 1.832 |
| P9-C10 | 1.839 |
| P9-C11 | 1.839 |
| C8:C12 | 1.393 |
| C12:C4 | 1.407 |

| angle | value (degrees) |
| --- | --- |
| C1-N2-C3 | 115.4 |
| C1-N2-C4 | 117.5 |
| C3-N2-C4 | 117.4 |
| N2-C4-C5 | 121.4 |
| N2-C4-C12 | 121.1 |
| C5-C4-C12 | 117.5 |
| C4-C5-C6 | 120.6 |
| C5-C6-C7 | 121.2 |
| C6-C7-C8 | 119.2 |
| C7-C8-P9 | 123.4 |
| C7-C8-C12 | 119.6 |
| P9-C8-C12 | 116.9 |
| C8-P9-C10 | 100.6 |
| C8-P9-C11 | 100.5 |

### Fc1ccncc1Cl

| bond | length (Å) |
| --- | --- |
| F1-C2 | 1.328 |
| C2:C3 | 1.381 |
| C3:C4 | 1.388 |
| C4:N5 | 1.335 |
| N5:C6 | 1.331 |
| C6:C7 | 1.392 |
| C7-Cl8 | 1.715 |
| C7:C2 | 1.386 |

| angle | value (degrees) |
| --- | --- |
| F1-C2-C3 | 120.1 |
| F1-C2-C7 | 120.1 |
| C3-C2-C7 | 119.8 |
| C2-C3-C4 | 117.6 |
| C3-C4-N5 | 123.9 |
| C4-N5-C6 | 117.4 |
| N5-C6-C7 | 123.5 |
| C6-C7-Cl8 | 121.2 |
| C6-C7-C2 | 117.8 |
| Cl8-C7-C2 | 121.0 |

### COC(=O)COC(=O)COC(F)(F)F

| bond | length (Å) |
| --- | --- |
| C1-O2 | 1.435 |
| O2-C3 | 1.334 |
| C3=O4 | 1.200 |
| C3-C5 | 1.514 |
| C5-O6 | 1.417 |
| O6-C7 | 1.348 |
| C7=O8 | 1.195 |
| C7-C9 | 1.506 |
| C9-O10 | 1.418 |
| O10-C11 | 1.339 |
| C11-F12 | 1.337 |
| C11-F13 | 1.317 |
| C11-F14 | 1.339 |

| angle | value (degrees) |
| --- | --- |
| C1-O2-C3 | 114.4 |
| O2-C3-O4 | 125.3 |
| O2-C3-C5 | 109.8 |
| O4-C3-C5 | 124.9 |
| C3-C5-O6 | 110.3 |
| C5-O6-C7 | 113.9 |
| O6-C7-O8 | 124.9 |
| O6-C7-C9 | 108.5 |
| O8-C7-C9 | 126.6 |
| C7-C9-O10 | 107.7 |
| C9-O10-C11 | 114.4 |
| O10-C11-F12 | 112.5 |
| O10-C11-F13 | 108.3 |
| O10-C11-F14 | 112.4 |

### F/C(=N\c1cncnn1)c1c[nH]cn1

| bond | length (Å) |
| --- | --- |
| F1-C2 | 1.328 |
| C2=N3 | 1.262 |
| N3-C4 | 1.397 |
| C4:C5 | 1.403 |
| C5:N6 | 1.316 |
| N6:C7 | 1.343 |
| C7:N8 | 1.324 |
| N8:N9 | 1.336 |
| C2-C10 | 1.453 |
| C10:C11 | 1.372 |
| C11:N12 | 1.364 |
| N12:C13 | 1.365 |
| C13:N14 | 1.307 |
| N9:C4 | 1.326 |
| N14:C10 | 1.375 |

| angle | value (degrees) |
| --- | --- |
| F1-C2-N3 | 122.9 |
| F1-C2-C10 | 113.8 |
| N3-C2-C10 | 123.2 |
| C2-N3-C4 | 120.2 |
| N3-C4-C5 | 119.5 |
| N3-C4-N9 | 118.9 |
| C5-C4-N9 | 121.5 |
| C4-C5-N6 | 120.6 |
| C5-N6-C7 | 114.6 |
| N6-C7-N8 | 126.8 |
| C7-N8-N9 | 118.4 |
| N8-N9-C4 | 118.0 |
| C2-C10-C11 | 126.1 |
| C2-C10-N14 | 122.9 |